# Geometry and vibrations (computed, isolated molecules, Å, at the energy minimum)

## CC(C)c1cnc(Br)nc1, C7H9BrN2

19
CC(C)c1cnc(Br)nc1
C -1.9453 -0.2283 2.3469
H 0.3491 1.4431 -1.2789
C -0.3400 0.1927 0.2663
H -0.7560 -0.5200 -2.3483
H 0.9104 -0.3288 -2.9052
N -2.0520 0.9537 1.7653
H -1.3137 2.1130 0.2352
C -0.3403 -1.0022 0.9814
C 0.2878 -0.5541 -2.0401
Br -3.0869 -0.5301 3.8192
C -1.2385 1.1480 0.7228
N -1.1383 -1.2292 2.0265
H 2.2977 -0.6067 -0.1289
H 2.6807 0.6105 -1.3433
C 0.5668 0.4371 -0.9114
C 2.0358 0.3870 -0.4943
H 0.5133 -1.5732 -1.7237
H 0.3224 -1.8160 0.7124
H 2.2470 1.1034 0.2981

Harmonic vibrations (cm^-1): 36, 66, 152, 183, 235, 242, 260, 312, 359, 398, 411, 484, 555, 621, 644, 785, 812, 913, 934, 956, 976, 995, 1051, 1081, 1143, 1163, 1187, 1203, 1263, 1280, 1350, 1354, 1406, 1422, 1429, 1434, 1493, 1499, 1511, 1516, 1586, 1624, 3034, 3035, 3038, 3109, 3114, 3121, 3124, 3165, 3170
Zero-point energy: 4.106 eV
Entropy at 298.15 K (vibrations below 60 cm^-1 counted as 60): 416.7 J/(mol K)
Rotational constants (GHz): 3.440, 0.378, 0.368

## CC(C)c1cnc(CN)nc1, C8H13N3

24
CC(C)c1cnc(CN)nc1
N 1.7286 0.0980 -0.8377
H -2.7562 0.5123 -1.3539
C -1.6434 1.3542 0.3129
C -2.8951 0.7226 -0.2944
H -3.1331 -0.2165 0.2066
H 0.6764 1.8483 -1.1040
C -0.4391 0.4712 0.1134
H -2.7082 2.3441 1.9171
H 3.6110 -1.7696 0.3721
H -1.1402 -1.2118 1.2700
N 0.7161 -1.5966 0.4841
C -0.3392 -0.8045 0.6632
H 3.0589 -2.1213 -2.4706
C 2.9260 -1.9835 -0.4518
N 3.6443 -1.8179 -1.7030
H -0.9786 2.1457 2.2256
H -3.7516 1.3868 -0.1834
C 1.7089 -1.1068 -0.2672
H 2.6171 -3.0199 -0.3360
H 3.8080 -0.8311 -1.8573
C 0.6572 0.8680 -0.6398
C -1.8586 1.6734 1.7912
H -2.0655 0.7637 2.3562
H -1.4437 2.2912 -0.2134

Harmonic vibrations (cm^-1): 22, 43, 81, 157, 185, 221, 236, 264, 267, 313, 391, 407, 435, 470, 548, 594, 657, 712, 775, 841, 912, 914, 934, 938, 963, 976, 996, 1057, 1080, 1135, 1143, 1168, 1185, 1210, 1257, 1282, 1312, 1351, 1356, 1376, 1398, 1406, 1424, 1439, 1475, 1490, 1493, 1499, 1511, 1517, 1599, 1638, 1678, 3032, 3034, 3036, 3042, 3108, 3113, 3118, 3119, 3121, 3152, 3157, 3502, 3581
Zero-point energy: 5.632 eV
Entropy at 298.15 K (vibrations below 60 cm^-1 counted as 60): 436.6 J/(mol K)
Rotational constants (GHz): 3.118, 0.549, 0.526

## CC(C)c1cnc(Cc2ccccc2)nc1, C14H16N2

32
CC(C)c1cnc(Cc2ccccc2)nc1
N -0.5553 1.2608 -0.4911
C -1.0042 -0.7946 -1.6395
H 2.6519 1.8784 -0.5085
H -3.3673 -0.3135 -3.0363
H -2.3753 -2.8337 -0.3850
C 0.3694 -0.9924 -1.6776
C 1.3483 1.6925 3.8243
H -2.4592 0.6374 -0.9359
H -2.0849 -0.7620 -4.1604
H 3.5770 0.2111 1.0440
C 1.9567 1.5404 1.4890
C -1.4082 0.3830 -1.0164
C 1.7165 1.9158 0.0460
N 1.2507 -0.1332 -1.1632
C 2.3521 0.7879 4.1535
H 0.7811 -1.8807 -2.1449
C -2.9246 -2.3425 -1.1867
C 1.1517 2.0649 2.4991
H 3.9388 -0.4460 3.3993
C -1.9760 -1.7761 -2.2414
H 0.3673 2.7643 2.2415
H 0.7204 2.1103 4.5988
H -3.6022 -3.0679 -1.6361
H -3.5296 -1.5504 -0.7441
H -3.4218 -1.8762 -3.8495
H -1.3850 -2.6021 -2.6459
C 0.7446 0.9600 -0.5886
H 2.5088 0.5018 5.1838
C -2.7566 -1.1439 -3.3929
C 3.1557 0.2565 3.1503
C 2.9569 0.6295 1.8257
H 1.3024 2.9204 -0.0112

Harmonic vibrations (cm^-1): 16, 20, 33, 47, 93, 168, 184, 226, 238, 258, 282, 310, 392, 406, 410, 411, 452, 488, 541, 564, 613, 628, 657, 709, 722, 768, 796, 853, 858, 878, 913, 933, 935, 942, 962, 976, 987, 995, 1004, 1019, 1050, 1057, 1079, 1097, 1144, 1149, 1172, 1183, 1199, 1215, 1226, 1257, 1291, 1308, 1336, 1349, 1351, 1356, 1364, 1405, 1423, 1438, 1472, 1485, 1489, 1493, 1499, 1511, 1517, 1532, 1598, 1633, 1636, 1652, 3030, 3034, 3036, 3075, 3107, 3112, 3119, 3121, 3134, 3151, 3156, 3175, 3179, 3188, 3196, 3206
Zero-point energy: 7.357 eV
Entropy at 298.15 K (vibrations below 60 cm^-1 counted as 60): 503.2 J/(mol K)
Rotational constants (GHz): 1.254, 0.246, 0.240